Computed conformers (gas phase, atoms numbered as in the SMILES, hydrogens last, from a machine-learned potential, ±0.4 kJ/mol):

**CN(C)c1cccc(NS(=O)(=O)[C@]23OCC[C@@H]2CCC[C@@H]3S)c1**

{"conformer": "1", "shape": "C1-N2-C4-C5 -20°; C7-C8-N9-S10 -124°; C8-N9-S10-O11 -40°; N9-S10-C13-O14 -35°; C20-C21-S22-H46 -42°; S10 on C13 axial; O14 on C13 equatorial; C16 on C17 equatorial; S22 on C21 equatorial", "delta_e_kj_per_mol": 0.00}
{"conformer": "2", "shape": "C1-N2-C4-C5 -165°; C7-C8-N9-S10 -130°; C8-N9-S10-O11 -44°; N9-S10-C13-O14 -44°; C20-C21-S22-H46 167°; S10 on C13 axial; O14 on C13 equatorial; C16 on C17 equatorial; S22 on C21 equatorial", "delta_e_kj_per_mol": 0.92}
{"conformer": "3", "shape": "C1-N2-C4-C5 -19°; C7-C8-N9-S10 -123°; C8-N9-S10-O11 -169°; N9-S10-C13-O14 -40°; C20-C21-S22-H46 -55°", "delta_e_kj_per_mol": 23.15}
{"conformer": "4", "shape": "C1-N2-C4-C5 17°; C7-C8-N9-S10 -122°; C8-N9-S10-O11 -168°; N9-S10-C13-O14 -40°; C20-C21-S22-H46 -55°", "delta_e_kj_per_mol": 23.95}
{"conformer": "5", "shape": "C1-N2-C4-C5 19°; C7-C8-N9-S10 -96°; C8-N9-S10-O11 -11°; N9-S10-C13-O14 -52°; C20-C21-S22-H46 56°; S10 on C13 axial; O14 on C13 equatorial; C16 on C17 equatorial; S22 on C21 equatorial", "delta_e_kj_per_mol": 24.98}

**CN(C)c1cccc(OCN)c1C(=O)OCC(=O)C1CCCCC1**

{"conformer": "1", "shape": "C1-N2-C4-C5 -11°; C7-C8-O9-C10 -61°; C8-O9-C10-N11 -57°; O9-C10-N11-H36 71°; C8-C12-C13-O14 118°; C17 on C19 equatorial", "delta_e_kj_per_mol": 0.00}
{"conformer": "2", "shape": "C1-N2-C4-C5 33°; C7-C8-O9-C10 -90°; C8-O9-C10-N11 -172°; O9-C10-N11-H36 -61°; C8-C12-C13-O14 -86°; C17 on C19 equatorial; hydrogen bond N11-H···O18 2.20 Å", "delta_e_kj_per_mol": 2.72}
{"conformer": "3", "shape": "C1-N2-C4-C5 -100°; C7-C8-O9-C10 143°; C8-O9-C10-N11 -45°; O9-C10-N11-H36 -113°; C8-C12-C13-O14 102°; C17 on C19 equatorial", "delta_e_kj_per_mol": 6.41}
{"conformer": "4", "shape": "C1-N2-C4-C5 -142°; C7-C8-O9-C10 -71°; C8-O9-C10-N11 -81°; O9-C10-N11-H36 -61°; C8-C12-C13-O14 -109°; C17 on C19 equatorial", "delta_e_kj_per_mol": 7.75}
{"conformer": "5", "shape": "C1-N2-C4-C5 -106°; C7-C8-O9-C10 -54°; C8-O9-C10-N11 -59°; O9-C10-N11-H36 163°; C8-C12-C13-O14 88°; C17 on C19 equatorial; hydrogen bond N11-H···O18 2.23 Å", "delta_e_kj_per_mol": 8.57}

**CN(C)c1cccc(OCc2ccc3nn[nH]c3c2N(C)C)c1**

{"conformer": "1", "shape": "C1-N2-C4-C5 166°; C7-C8-O9-C10 -173°; C8-O9-C10-C11 -74°; O9-C10-C11-C12 131°; C18-C19-N20-C21 141°", "delta_e_kj_per_mol": 0.00}
{"conformer": "2", "shape": "C1-N2-C4-C5 -21°; C7-C8-O9-C10 -3°; C8-O9-C10-C11 -177°; O9-C10-C11-C12 -90°; C18-C19-N20-C21 -94°", "delta_e_kj_per_mol": 5.43}
{"conformer": "3", "shape": "C1-N2-C4-C5 164°; C7-C8-O9-C10 5°; C8-O9-C10-C11 -76°; O9-C10-C11-C12 -21°; C18-C19-N20-C21 -128°", "delta_e_kj_per_mol": 7.38}
{"conformer": "4", "shape": "C1-N2-C4-C5 -164°; C7-C8-O9-C10 0°; C8-O9-C10-C11 -179°; O9-C10-C11-C12 0°; C18-C19-N20-C21 65°", "delta_e_kj_per_mol": 7.88}
{"conformer": "5", "shape": "C1-N2-C4-C5 18°; C7-C8-O9-C10 -177°; C8-O9-C10-C11 177°; O9-C10-C11-C12 5°; C18-C19-N20-C21 -67°", "delta_e_kj_per_mol": 9.31}

**CN(C)c1cccc(Oc2ncno2)c1C(=O)O**

{"conformer": "1", "shape": "C1-N2-C4-C5 -28°; C7-C8-O9-C10 -106°; C8-O9-C10-N11 13°; C8-C15-C16-O17 -23°; C15-C16-O18-H29 12°", "delta_e_kj_per_mol": 0.00}
{"conformer": "2", "shape": "C1-N2-C4-C5 -59°; C7-C8-O9-C10 -114°; C8-O9-C10-N11 14°; C8-C15-C16-O17 -1°; C15-C16-O18-H29 1°", "delta_e_kj_per_mol": 1.56}
{"conformer": "3", "shape": "C1-N2-C4-C5 -28°; C7-C8-O9-C10 -109°; C8-O9-C10-N11 -173°; C8-C15-C16-O17 -24°; C15-C16-O18-H29 13°", "delta_e_kj_per_mol": 6.13}
{"conformer": "4", "shape": "C1-N2-C4-C5 27°; C7-C8-O9-C10 -76°; C8-O9-C10-N11 6°; C8-C15-C16-O17 116°; C15-C16-O18-H29 178°", "delta_e_kj_per_mol": 12.48}